Isomers of C7H10FNO2, calculated (isolated molecules, 298.15 K, machine-learned potential, ±0.9 kJ/mol):

| isomer | enthalpy above the lowest of these (kJ/mol) |
| --- | --- |
| NC(=O)[C@@H]1CCC(=O)[C@@H](F)C1 | 0 |
| NC(=O)[C@@H]1CCC(=O)[C@H](F)C1 | 6 |